# Bonds broken and formed, computed (isolated molecules, 298.15 K, bond dissociation enthalpies in kJ/mol, machine-learned potential, ±2 kJ/mol)

N#CCOCC(N)=O + N → NCC(N)=O + N#CCO; broken C-O in N#CCOCC(N)=O 352.3, N-H in N 448.6; formed C-N in NCC(N)=O 352.4, O-H in N#CCO 449.0; ΔH 800.9 - 801.4 = -0.5 kJ/mol

C=CC(N)SC#N + Cl → C=CCl + N#CSCN; broken C-C in C=CC(N)SC#N 392.4, Cl-H in Cl 431.1; formed C-Cl in C=CCl 396.0, C-H in N#CSCN 387.5; ΔH 823.5 - 783.5 = 40.0 kJ/mol

COC(C)CCBr + C → CC + COCCCBr; broken C-C in COC(C)CCBr 362.8, C-H in C 438.0; formed C-C in CC 376.5, C-H in COCCCBr 399.4; ΔH 800.8 - 775.9 = 24.9 kJ/mol

COCOC(=O)OCS + F → COCOC(=O)OCF + S; broken C-S in COCOC(=O)OCS 314.2, F-H in F 570.3; formed C-F in COCOC(=O)OCF 482.4, S-H in S 380.5; ΔH 884.5 - 862.9 = 21.6 kJ/mol

NCC(=O)CCC(N)=O + BrBr → NCC(=O)CCC(=O)Br + NBr; broken C-N in NCC(=O)CCC(N)=O 418.9, Br-Br in BrBr 192.5; formed C-Br in NCC(=O)CCC(=O)Br 293.0, N-Br in NBr 217.8; ΔH 611.4 - 510.8 = 100.6 kJ/mol

CCCC(C)C1CC1 + O → OC1CC1 + CCCCC; broken C-C in CCCC(C)C1CC1 405.8, O-H in O 496.4; formed C-O in OC1CC1 429.6, C-H in CCCCC 412.9; ΔH 902.2 - 842.5 = 59.7 kJ/mol